Proton affinities (computed, isolated molecules, 298.15 K, machine-learned potential, ±2 kJ/mol):

**N#CC(Br)CCC1CO1**

ion formed,atom,proton affinity (kJ/mol)
N#CC(Br)CCC1C[OH+]1,O,822
[NH+]#CC(Br)CCC1CO1,N,802

**N#CCC(Br)CCC1CC1**

ion formed,atom,proton affinity (kJ/mol)
[NH+]#CCC(Br)CCC1CC1,N,794

**N#CCCC(Br)CCl**

ion formed,atom,proton affinity (kJ/mol)
[NH+]#CCCC(Br)CCl,N,792